# Bond strengths (computed, isolated molecules, 298.15 K, some bonds left out, machine-learned potential, ±2 kJ/mol)

## CN(C)c1ccc2ccc(C3CC3)cc2n1

bond	radicals formed	bond dissociation enthalpy (kJ/mol)
C-N	methyl radical, [CH3] + C[N]c1ccc2ccc(C3CC3)cc2n1	314
C-N	C[N]C + [c]1ccc2ccc(C3CC3)cc2n1	400
C-C	CN(C)c1ccc2cc[c]cc2n1 + [CH]1CC1	471
C-H	[CH2]N(C)c1ccc2ccc(C3CC3)cc2n1 + hydrogen atom, [H]	379
C-H	CN(C)c1[c]cc2ccc(C3CC3)cc2n1 + hydrogen atom, [H]	463
C-H	CN(C)c1c[c]c2ccc(C3CC3)cc2n1 + hydrogen atom, [H]	469
C-H	CN(C)c1ccc2[c]cc(C3CC3)cc2n1 + hydrogen atom, [H]	470
C-H	CN(C)c1ccc2c[c]c(C3CC3)cc2n1 + hydrogen atom, [H]	471
C-H	CN(C)c1ccc2ccc([C]3CC3)cc2n1 + hydrogen atom, [H]	406
C-H	CN(C)c1ccc2ccc(C3[CH]C3)cc2n1 + hydrogen atom, [H]	456
C-H	CN(C)c1ccc2ccc(C3CC3)[c]c2n1 + hydrogen atom, [H]	478

## CS(=O)COCOCC(N)=O

bond	radicals formed	bond dissociation enthalpy (kJ/mol)
C-S	methyl radical, [CH3] + NC(=O)COCOC[S]=O	235
C-S	C[S]=O + [CH2]OCOCC(N)=O	213
C-O	[CH2]S(C)=O + NC(=O)COC[O]	351
C-O	[CH2]OCS(C)=O + NC(=O)C[O]	374
C-O	CS(=O)COC[O] + [CH2]C(N)=O	337
C-C	[CH2]OCOCS(C)=O + N[C]=O	360
C-N	CS(=O)COCOC[C]=O + amino radical, [NH2]	421
C-H	[CH2]S(=O)COCOCC(N)=O + hydrogen atom, [H]	425
C-H	CS(=O)[CH]OCOCC(N)=O + hydrogen atom, [H]	393
C-H	CS(=O)CO[CH]OCC(N)=O + hydrogen atom, [H]	408
C-H	CS(=O)COCO[CH]C(N)=O + hydrogen atom, [H]	379
N-H	CS(=O)COCOCC([NH])=O + hydrogen atom, [H]	476

## CC(=O)Oc1cc(N)on1

bond	radicals formed	bond dissociation enthalpy (kJ/mol)
C-C	methyl radical, [CH3] + Nc1cc(O[C]=O)no1	394
C-O	acetyl radical, C[C]=O + Nc1cc([O])no1	317
C-O	CC([O])=O + Nc1c[c]no1	427
C-N	CC(=O)Oc1c[c]on1 + amino radical, [NH2]	473
C-H	[CH2]C(=O)Oc1cc(N)on1 + hydrogen atom, [H]	411
C-H	CC(=O)Oc1[c]c(N)on1 + hydrogen atom, [H]	510
N-H	CC(=O)Oc1cc([NH])on1 + hydrogen atom, [H]	365

## N#Cc1cc(Br)[nH]n1

bond	radicals formed	bond dissociation enthalpy (kJ/mol)
C-C	[C]#N + Brc1c[c]n[nH]1	568
C-Br	N#Cc1c[c][nH]n1 + bromine atom, [Br]	359
C-H	N#Cc1[c]c(Br)[nH]n1 + hydrogen atom, [H]	515
N-H	N#CC1=N[N]C(Br)=C1 + hydrogen atom, [H]	440

## CN=C(Cc1ccc(Cl)cc1)c1ccco1

bond	radicals formed	bond dissociation enthalpy (kJ/mol)
C-N	methyl radical, [CH3] + [N]=C(Cc1ccc(Cl)cc1)c1ccco1	311
C-C	CN=[C]c1ccco1 + [CH2]c1ccc(Cl)cc1	316
C-C	[CH2]C(=NC)c1ccco1 + Clc1cc[c]cc1	390
C-Cl	CN=C(Cc1cc[c]cc1)c1ccco1 + chlorine atom, [Cl]	407
C-C	CN=[C]Cc1ccc(Cl)cc1 + [c]1ccco1	464
C-H	[CH2]N=C(Cc1ccc(Cl)cc1)c1ccco1 + hydrogen atom, [H]	338
C-H	CN=C([CH]c1ccc(Cl)cc1)c1ccco1 + hydrogen atom, [H]	365
C-H	CN=C(Cc1[c]cc(Cl)cc1)c1ccco1 + hydrogen atom, [H]	475
C-H	CN=C(Cc1c[c]c(Cl)cc1)c1ccco1 + hydrogen atom, [H]	478
C-H	CN=C(Cc1ccc(Cl)cc1)c1[c]cco1 + hydrogen atom, [H]	494
C-H	CN=C(Cc1ccc(Cl)cc1)c1c[c]co1 + hydrogen atom, [H]	503
C-H	CN=C(Cc1ccc(Cl)cc1)c1cc[c]o1 + hydrogen atom, [H]	501

## CO[SiH2]OCC(=O)OC

bond	radicals formed	bond dissociation enthalpy (kJ/mol)
C-O	methyl radical, [CH3] + COC(=O)CO[SiH2][O]	393
O-Si	methoxy radical, C[O] + COC(=O)CO[SiH2]	507
O-Si	CO[SiH2] + COC(=O)C[O]	515
C-O	CO[SiH2][O] + [CH2]C(=O)OC	380
C-C	[CH2]O[SiH2]OC + CO[C]=O	376
C-O	CO[SiH2]OC[C]=O + methoxy radical, C[O]	419
C-O	CO[SiH2]OCC([O])=O + methyl radical, [CH3]	372
C-H	[CH2]O[SiH2]OCC(=O)OC + hydrogen atom, [H]	406
Si-H	CO[SiH]OCC(=O)OC + hydrogen atom, [H]	399
C-H	CO[SiH2]O[CH]C(=O)OC + hydrogen atom, [H]	357
C-H	[CH2]OC(=O)CO[SiH2]OC + hydrogen atom, [H]	417

## CC1CCC(=O)N1

bond	radicals formed	bond dissociation enthalpy (kJ/mol)
C-C	methyl radical, [CH3] + O=C1CC[CH]N1	354
C-H	[CH2]C1CCC(=O)N1 + hydrogen atom, [H]	427
C-H	C[C]1CCC(=O)N1 + hydrogen atom, [H]	385
C-H	CC1[CH]CC(=O)N1 + hydrogen atom, [H]	412
C-H	CC1C[CH]C(=O)N1 + hydrogen atom, [H]	400
N-H	CC1CCC(=O)[N]1 + hydrogen atom, [H]	454

## CCC(Br)c1ccco1

bond	radicals formed	bond dissociation enthalpy (kJ/mol)
C-C	methyl radical, [CH3] + [CH2]C(Br)c1ccco1	369
C-C	ethyl radical, [CH2]C + Br[CH]c1ccco1	320
C-Br	CC[CH]c1ccco1 + bromine atom, [Br]	234
C-C	CC[CH]Br + [c]1ccco1	462
C-H	[CH2]CC(Br)c1ccco1 + hydrogen atom, [H]	426
C-H	CC[C](Br)c1ccco1 + hydrogen atom, [H]	355
C-H	CCC(Br)c1[c]cco1 + hydrogen atom, [H]	503
C-H	CCC(Br)c1c[c]co1 + hydrogen atom, [H]	502
C-H	CCC(Br)c1cc[c]o1 + hydrogen atom, [H]	502